Calculated isomers of C6H9NO3 (isolated molecules, 298.15 K, ±0.8 kJ/mol)

{"isomer": "COC(=O)/C=C\\C(=O)CN", "delta_h_relative_to_the_lowest_isomer_listed_kj_per_mol": 11.6}
{"isomer": "COC(=O)/C=C/C(=O)CN", "delta_h_relative_to_the_lowest_isomer_listed_kj_per_mol": 0.0}